Bond dissociation enthalpies of CP(C)C1CC1NS(=O)(=O)C12CCCC1CCC2, calculated (gas phase, 298.15 K, ±0.7 kcal/mol)

| bond | radicals formed | bond dissociation enthalpy (kcal/mol) |
| --- | --- | --- |
| C-P | [CH3] + C[P]C1CC1NS(=O)(=O)C12CCCC1CCC2 | 77.6 |
| C-P | C[P]C + O=S(=O)(NC1[CH]C1)C12CCCC1CCC2 | 84.5 |
| C-N | CP(C)C1[CH]C1 + [NH]S(=O)(=O)C12CCCC1CCC2 | 97.5 |
| N-S | CP(C)C1CC1[NH] + O=[S](=O)C12CCCC1CCC2 | 69.5 |
| C-S | CP(C)C1CC1N[S](=O)=O + C1C[C]2CCCC2C1 | 75.5 |
| C-H | [CH2]P(C)C1CC1NS(=O)(=O)C12CCCC1CCC2 + [H] | 98.8 |
| C-H | CP(C)[C]1CC1NS(=O)(=O)C12CCCC1CCC2 + [H] | 102.3 |
| C-H | CP(C)C1[CH]C1NS(=O)(=O)C12CCCC1CCC2 + [H] | 110.3 |
| C-H | CP(C)C1C[C]1NS(=O)(=O)C12CCCC1CCC2 + [H] | 101.3 |
| N-H | CP(C)C1CC1[N]S(=O)(=O)C12CCCC1CCC2 + [H] | 95.1 |
| C-H | CP(C)C1CC1NS(=O)(=O)C12[CH]CCC1CCC2 + [H] | 98.9 |
| C-H | CP(C)C1CC1NS(=O)(=O)C12C[CH]CC1CCC2 + [H] | 101.2 |
| C-H | CP(C)C1CC1NS(=O)(=O)C12CC[CH]C1CCC2 + [H] | 99.8 |
| C-H | CP(C)C1CC1NS(=O)(=O)C12CCC[C]1CCC2 + [H] | 100.6 |